Bonds broken and formed (computed, isolated molecules, 298.15 K, bond dissociation enthalpies in kJ/mol, ±2 kJ/mol)

CSc1cccc(Br)n1 + Cl -> CCl + Sc1cccc(Br)n1
Broken: C-S in CSc1cccc(Br)n1 312.0, Cl-H in Cl 431.1
Formed: C-Cl in CCl 349.7, S-H in Sc1cccc(Br)n1 361.5
ΔH = 743.1 - 711.2 = 31.9 kJ/mol